Bonds broken and formed (computed, gas phase, 298.15 K, bond dissociation enthalpies in kJ/mol, from a machine-learned potential, ±2 kJ/mol):

NC1CC(O)C(=O)O1 + Cl -> O=C1OC(Cl)CC1O + N: ΔH 22.5 kJ/mol
  broken: C-N in NC1CC(O)C(=O)O1 388.1, Cl-H in Cl 431.1
  formed: C-Cl in O=C1OC(Cl)CC1O 348.1, N-H in N 448.6

NC1CC(S)C(=O)O1 + Cl -> NC1(Cl)CC(S)C(=O)O1 + [H][H]: ΔH 57.6 kJ/mol
  broken: C-H in NC1CC(S)C(=O)O1 404.6, Cl-H in Cl 431.1
  formed: C-Cl in NC1(Cl)CC(S)C(=O)O1 342.7, H-H in [H][H] 435.4

NCC1CC(N)C(=O)O1 + O -> NC1CC(O)OC1=O + CN: ΔH 35.6 kJ/mol
  broken: C-C in NCC1CC(N)C(=O)O1 350.6, O-H in O 496.4
  formed: C-O in NC1CC(O)OC1=O 423.6, C-H in CN 387.8

NCC1CC(O)C(=O)O1 + N -> NO + NCC1CCC(=O)O1: ΔH 160.2 kJ/mol
  broken: O-C in NCC1CC(O)C(=O)O1 373.4, N-H in N 448.6
  formed: O-N in NO 265.9, C-H in NCC1CCC(=O)O1 395.9